## Bond dissociation enthalpies (calculated, isolated molecules, 298.15 K, some bonds left out, from a machine-learned potential, ±0.5 kcal/mol)

### CS(=O)(=O)CC(N=O)C(F)(F)F

| bond | radicals formed | bond dissociation enthalpy (kcal/mol) |
| --- | --- | --- |
| C-N | CS(=O)(=O)C[CH]C(F)(F)F + [N]=O | 33.7 |
| C-C | [CH2]S(C)(=O)=O + O=N[CH]C(F)(F)F | 62.0 |
| C-C | CS(=O)(=O)C[CH]N=O + F[C](F)F | 64.5 |
| C-H | CS(=O)(=O)C[C](N=O)C(F)(F)F + [H] | 70.8 |
| C-S | [CH3] + O=NC(C[S](=O)=O)C(F)(F)F | 72.0 |
| C-H | [CH2]S(=O)(=O)CC(N=O)C(F)(F)F + [H] | 104.5 |
| C-F | CS(=O)(=O)CC(N=O)[C](F)F + [F] | 123.8 |

### CS(=O)(=O)CC(O)N=O

| bond | radicals formed | bond dissociation enthalpy (kcal/mol) |
| --- | --- | --- |
| C-N | CS(=O)(=O)C[CH]O + [N]=O | 35.7 |
| C-C | [CH2]S(C)(=O)=O + O=N[CH]O | 65.5 |
| C-H | CS(=O)(=O)C[C](O)N=O + [H] | 70.1 |
| C-S | C[S](=O)=O + [CH2]C(O)N=O | 70.9 |
| C-O | CS(=O)(=O)C[CH]N=O + [OH] | 71.5 |
| C-S | [CH3] + O=NC(O)C[S](=O)=O | 73.8 |
| C-H | [CH2]S(=O)(=O)CC(O)N=O + [H] | 104.6 |

### CS(=O)(=O)CCN=O

| bond | radicals formed | bond dissociation enthalpy (kcal/mol) |
| --- | --- | --- |
| C-N | [CH2]CS(C)(=O)=O + [N]=O | 38.3 |
| C-C | [CH2]S(C)(=O)=O + [CH2]N=O | 62.5 |
| C-S | C[S](=O)=O + [CH2]CN=O | 70.0 |
| C-H | CS(=O)(=O)C[CH]N=O + [H] | 71.5 |
| C-S | [CH3] + O=NCC[S](=O)=O | 72.2 |
| C-H | [CH2]S(=O)(=O)CCN=O + [H] | 104.8 |

### CSC(C)N=O

| bond | radicals formed | bond dissociation enthalpy (kcal/mol) |
| --- | --- | --- |
| C-N | C[CH]SC + [N]=O | 35.0 |
| C-S | C[S] + C[CH]N=O | 43.6 |
| C-C | CS[CH]N=O + [CH3] | 60.9 |
| C-H | CS[C](C)N=O + [H] | 68.7 |
| C-S | [CH3] + CC([S])N=O | 76.0 |
| C-H | [CH2]SC(C)N=O + [H] | 94.8 |
| C-H | [CH2]C(N=O)SC + [H] | 101.7 |